**Deprotonation enthalpies, calculated (gas phase, 298.15 K, ±0.5 kcal/mol)**

**CC(=O)CCN=C=S**

| ion formed | atom | deprotonation enthalpy (kcal/mol) |
| --- | --- | --- |
| [CH2-]C(=O)CCN=C=S | C | 354.6 |

**CC(=O)NCN=C=S**

| ion formed | atom | deprotonation enthalpy (kcal/mol) |
| --- | --- | --- |
| CC(=O)[N-]CN=C=S | N | 342.5 |
| [CH2-]C(=O)NCN=C=S | C | 362.5 |